## Computed isomers (isolated molecules, 298.15 K, ±0.3 kcal/mol)

### C11H13BrS

isomer	relative enthalpy (kcal/mol)
C=C[C@H](Br)C[C@H](C=C)c1cccs1	0.0
C=C[C@H](Br)C[C@@H](C=C)c1cccs1	0.8

### C9H14N4O5S2

isomer	relative enthalpy (kcal/mol)
CO[C@H]1[C@H](C(=O)Nc2snnc2O)CC[C@@H]1S(N)(=O)=O	0.0
CO[C@@H]1[C@H](C(=O)Nc2snnc2O)CC[C@H]1S(N)(=O)=O	1.2
CO[C@H]1[C@H](C(=O)Nc2snnc2O)CC[C@H]1S(N)(=O)=O	2.1
CO[C@H]1[C@@H](C(=O)Nc2snnc2O)CC[C@H]1S(N)(=O)=O	2.3